Torsional energies, computed (isolated molecules, the rest relaxed at each angle, atoms numbered as in the SMILES, hydrogens last, machine-learned potential, ±0.4 kJ/mol)

**C#C[C@@H](O)/C=C/C#CC**

C2-C3-C5-C6 angle (degrees): torsional energy (kJ/mol)
-150: 3.8
-120: 0.0
-90: 5.0
-60: 11.1
-30: 5.5
0: 0.4
30: 2.7
60: 8.1
90: 3.8
120: 0.3
150: 4.7
180: 10.2

**CS(=O)(=O)/C=C/C=O**

C1-S2-C5-C6 angle (degrees): torsional energy (kJ/mol)
-150: 5.3
-120: 0.0
-90: 4.2
-60: 12.4
-30: 12.7
0: 10.1
30: 12.7
60: 12.4
90: 4.2
120: 0.0
150: 5.3
180: 12.1